Conformers, computed (isolated molecules, atoms numbered as in the SMILES, hydrogens last, from a machine-learned potential, ±0.004 eV)

COc1cccc(CN[C@@H]2CCOC2)c1:

conformer	shape	relative energy (eV)
1	C1-O2-C3-C4 0°; C6-C7-C8-N9 39°; C7-C8-N9-C10 72°; C8-N9-C10-C11 -174°	0.000
2	C1-O2-C3-C4 -179°; C6-C7-C8-N9 -125°; C7-C8-N9-C10 179°; C8-N9-C10-C11 -169°	0.010
3	C1-O2-C3-C4 -179°; C6-C7-C8-N9 134°; C7-C8-N9-C10 -68°; C8-N9-C10-C11 -62°	0.012
4	C1-O2-C3-C4 3°; C6-C7-C8-N9 -73°; C7-C8-N9-C10 -58°; C8-N9-C10-C11 -80°	0.014
5	C1-O2-C3-C4 -1°; C6-C7-C8-N9 102°; C7-C8-N9-C10 -58°; C8-N9-C10-C11 -78°	0.018

COc1cccc(CNCCCC2(P(C)C)COC2)c1:

conformer	shape	relative energy (eV)
1	C1-O2-C3-C4 178°; C6-C7-C8-N9 132°; C7-C8-N9-C10 167°; C8-N9-C10-C11 -83°; N9-C10-C11-C12 -63°	0.000
2	C1-O2-C3-C4 -3°; C6-C7-C8-N9 65°; C7-C8-N9-C10 68°; C8-N9-C10-C11 -93°; N9-C10-C11-C12 176°	0.006
3	C1-O2-C3-C4 -179°; C6-C7-C8-N9 35°; C7-C8-N9-C10 180°; C8-N9-C10-C11 178°; N9-C10-C11-C12 -64°	0.019
4	C1-O2-C3-C4 0°; C6-C7-C8-N9 -70°; C7-C8-N9-C10 -172°; C8-N9-C10-C11 -76°; N9-C10-C11-C12 -60°	0.022
5	C1-O2-C3-C4 1°; C6-C7-C8-N9 43°; C7-C8-N9-C10 65°; C8-N9-C10-C11 53°; N9-C10-C11-C12 56°	0.029

COc1cccc(CNc2nc(CB(O)O)no2)c1:

conformer	shape	relative energy (eV)
1	C1-O2-C3-C4 -179°; C6-C7-C8-N9 99°; C7-C8-N9-C10 83°; C8-N9-C10-N11 15°; N11-C12-C13-B14 -179°; hydrogen bond O16-H···N17 1.94 Å	0.000
2	C1-O2-C3-C4 -179°; C6-C7-C8-N9 103°; C7-C8-N9-C10 84°; C8-N9-C10-N11 15°; N11-C12-C13-B14 -170°; hydrogen bond O15-H···N17 1.94 Å	0.001
3	C1-O2-C3-C4 1°; C6-C7-C8-N9 -120°; C7-C8-N9-C10 64°; C8-N9-C10-N11 14°; N11-C12-C13-B14 -45°; hydrogen bond O15-H···N11 2.00 Å	0.017
4	C1-O2-C3-C4 -13°; C6-C7-C8-N9 53°; C7-C8-N9-C10 56°; C8-N9-C10-N11 15°; N11-C12-C13-B14 -51°; hydrogen bond O16-H···N11 2.04 Å	0.111
5	C1-O2-C3-C4 -179°; C6-C7-C8-N9 102°; C7-C8-N9-C10 87°; C8-N9-C10-N11 15°; N11-C12-C13-B14 -178°; hydrogen bond O15-H···N17 1.95 Å	0.136

COc1cccc(CNc2ncncn2)c1:

conformer	shape	relative energy (eV)
1	C1-O2-C3-C4 -180°; C6-C7-C8-N9 108°; C7-C8-N9-C10 92°; C8-N9-C10-N11 6°	0.000
2	C1-O2-C3-C4 -1°; C6-C7-C8-N9 -93°; C7-C8-N9-C10 82°; C8-N9-C10-N11 -169°	0.034
3	C1-O2-C3-C4 179°; C6-C7-C8-N9 100°; C7-C8-N9-C10 175°; C8-N9-C10-N11 -5°	0.034
4	C1-O2-C3-C4 -1°; C6-C7-C8-N9 -62°; C7-C8-N9-C10 174°; C8-N9-C10-N11 176°	0.038
5	C1-O2-C3-C4 0°; C6-C7-C8-N9 -165°; C7-C8-N9-C10 77°; C8-N9-C10-N11 8°	0.039

COc1cccc(CO)c1NC(=O)N[C@@]1(Br)CCSC[C@H]1C(C)C:

conformer	shape	relative energy (eV)
1	C1-O2-C3-C4 -1°; C6-C7-C8-O9 75°; C7-C8-O9-H33 66°; C7-C10-N11-C12 65°; C10-N11-C12-O13 -12°; N14 on C15 equatorial; Br16 on C15 axial; C22 on C21 axial; hydrogen bond O9-H···O13 1.96 Å	0.000
2	C1-O2-C3-C4 0°; C6-C7-C8-O9 75°; C7-C8-O9-H33 67°; C7-C10-N11-C12 63°; C10-N11-C12-O13 -11°; hydrogen bond O9-H···O13 1.96 Å	0.003
3	C1-O2-C3-C4 109°; C6-C7-C8-O9 117°; C7-C8-O9-H33 -53°; C7-C10-N11-C12 114°; C10-N11-C12-O13 -154°; N14 on C15 equatorial; Br16 on C15 axial; C22 on C21 axial	0.169
4	C1-O2-C3-C4 -91°; C6-C7-C8-O9 -3°; C7-C8-O9-H33 86°; C7-C10-N11-C12 71°; C10-N11-C12-O13 -10°; N14 on C15 equatorial; Br16 on C15 axial; C22 on C21 axial	0.225
5	C1-O2-C3-C4 -9°; C6-C7-C8-O9 -122°; C7-C8-O9-H33 180°; C7-C10-N11-C12 121°; C10-N11-C12-O13 -7°; N14 on C15 equatorial; Br16 on C15 axial; C22 on C21 axial; hydrogen bond N11-H···O9 2.12 Å	0.227

COc1cccc(CS[C@@H]2CNC[C@@H](SC)[C@H]3SCCCC[C@H]32)c1:

conformer	shape	relative energy (eV)
1	C1-O2-C3-C4 -179°; C6-C7-C8-S9 -108°; C7-C8-S9-C10 56°; C8-S9-C10-C11 -113°; C13-C14-S15-C16 -147°	0.000
2	C1-O2-C3-C4 1°; C6-C7-C8-S9 -119°; C7-C8-S9-C10 62°; C8-S9-C10-C11 49°; C13-C14-S15-C16 -83°	0.003
3	C1-O2-C3-C4 0°; C6-C7-C8-S9 120°; C7-C8-S9-C10 -59°; C8-S9-C10-C11 84°; C13-C14-S15-C16 -153°	0.018
4	C1-O2-C3-C4 5°; C6-C7-C8-S9 -69°; C7-C8-S9-C10 -48°; C8-S9-C10-C11 -72°; C13-C14-S15-C16 -150°	0.025
5	C1-O2-C3-C4 2°; C6-C7-C8-S9 -120°; C7-C8-S9-C10 61°; C8-S9-C10-C11 53°; C13-C14-S15-C16 -82°	0.044